# Reaction enthalpies from bond strengths, calculated (gas phase, 298.15 K, bond dissociation enthalpies in kJ/mol, from a machine-learned potential, ±2 kJ/mol)

Cc1coc(C#N)n1 + bromine, BrBr -> N#Cc1nc(Br)co1 + bromomethane, CBr; broken C-C in Cc1coc(C#N)n1 473, Br-Br in bromine, BrBr 192; formed C-Br in N#Cc1nc(Br)co1 355, C-Br in bromomethane, CBr 294; ΔH 665 - 649 = 16 kJ/mol

C#CCC(O)CN(C)C + water, O -> C#CC(O)C(O)CN(C)C + hydrogen, [H][H]; broken C-H in C#CCC(O)CN(C)C 378, O-H in water, O 496; formed C-O in C#CC(O)C(O)CN(C)C 353, H-H in hydrogen, [H][H] 435; ΔH 874 - 788 = 86 kJ/mol

Nc1nnc(S(=O)(=O)C2CCCOC2)c(OC(F)(F)F)n1 + chlorine, ClCl -> hydrogen chloride, Cl + Nc1nnc(S(=O)(=O)C2COCCC2Cl)c(OC(F)(F)F)n1; broken H-C in Nc1nnc(S(=O)(=O)C2CCCOC2)c(OC(F)(F)F)n1 420, Cl-Cl in chlorine, ClCl 242; formed H-Cl in hydrogen chloride, Cl 431, C-Cl in Nc1nnc(S(=O)(=O)C2COCCC2Cl)c(OC(F)(F)F)n1 345; ΔH 662 - 776 = -114 kJ/mol

COC(=O)CS(C)(=O)=O + hydrogen sulfide, S -> methanethiol, CS + CS(=O)(=O)CC(=O)O; broken C-O in COC(=O)CS(C)(=O)=O 380, S-H in hydrogen sulfide, S 380; formed C-S in methanethiol, CS 311, O-H in CS(=O)(=O)CC(=O)O 467; ΔH 760 - 778 = -18 kJ/mol

ClC=Cc1ccc(Cl)cc1 + hydrogen chloride, Cl -> chlorine, ClCl + ClC=Cc1ccccc1; broken Cl-C in ClC=Cc1ccc(Cl)cc1 406, Cl-H in hydrogen chloride, Cl 431; formed Cl-Cl in chlorine, ClCl 242, C-H in ClC=Cc1ccccc1 473; ΔH 837 - 715 = 122 kJ/mol